# Calculated isomers (gas phase, 298.15 K)

## C8H15NO2 (±2 kJ/mol)

isomer: ΔH relative to the lowest isomer listed (kJ/mol)
CN(CCO)C(=O)CC1CC1: 112.7
NC(=O)CCOC1CCCC1: 0.0
CC#C[C@](O)(CN(C)C)OC: 261.7

## C17H29ClN4O2 (±1.4 kJ/mol)

CC(C)(C)C(=O)N1CN[C@H]2CCCN[C@H]2[C@H]1C(=O)NC1(Cl)CCC1: 32.8
CC(C)(C)C(=O)N1CN[C@H]2CCCN[C@@H]2[C@H]1C(=O)NC1(Cl)CCC1: 6.0
CC(C)(C)C(=O)N1CN[C@H]2CCCN[C@@H]2[C@@H]1C(=O)NC1(Cl)CCC1: 0.0
CC(C)(C)C(=O)N1CN[C@H]2CCCN[C@H]2[C@@H]1C(=O)NC1(Cl)CCC1: 15.7

## C12H11F3O3 (±1.2 kJ/mol)

COc1ccc([C@H](C=O)/C=C/OC(F)(F)F)cc1: 2.1
COc1ccc([C@H](C=O)/C=C\OC(F)(F)F)cc1: 0.0

## C8H17NO2S2 (±1 kJ/mol)

CC(C)(C)[C@H]1C[C@H](S(N)(=O)=O)[C@H]1S: 16.6
CC(C)(C)[C@H]1C[C@@H](S(N)(=O)=O)[C@H]1S: 23.3
CC(C)(C)[C@H]1C[C@@H](S(N)(=O)=O)[C@@H]1S: 0.0
CC(C)(C)[C@H]1C[C@H](S(N)(=O)=O)[C@@H]1S: 2.8

## C9H14F3NO (±1 kJ/mol)

FC(F)(F)O[C@]12CCCN[C@H]1CCC2: 0.0
FC(F)(F)O[C@]12CCCN[C@@H]1CCC2: 11.1

## C6H5F3O4 (±2 kJ/mol)

O=C[C@H]1C(=O)OC[C@@H]1OC(F)(F)F: 21.6
O=C(O)C(=O)CCC(=O)C(F)(F)F: 0.0
O=C(O)CC(=O)/C=C/OC(F)(F)F: 17.7

## C9H11NOS (±0.9 kJ/mol)

Nc1ccc(/C=C/OCS)cc1: 2.9
Nc1ccc(/C=C\OCS)cc1: 0.0

## C9H18N2O2 (±1 kJ/mol)

CN(C)[C@]12COCC[C@H]1COCN2: 0.0
CN(C)[C@]12COCC[C@@H]1COCN2: 8.3